Electron affinities of radicals, calculated (isolated molecules, 298.15 K, machine-learned potential, ±3 kJ/mol)

radical: anion | electron affinity (kJ/mol)
O=C(OCC(F)(F)F)[C](O)c1ccccc1: O=C(OCC(F)(F)F)[C-](O)c1ccccc1 | 186.5
[CH2]C(=O)Nc1ccc2ccc(O)nc2c1: [CH2-]C(=O)Nc1ccc2ccc(O)nc2c1 | 210.2
[CH2]S(=O)C(=C)C=CB(O)O: C=C(C=CB(O)O)S([CH2-])=O | 231.7
CC(=O)[N]c1ccc2ccc(O)nc2c1: CC(=O)[N-]c1ccc2ccc(O)nc2c1 | 278.7
[O]C(C(=O)OCC(F)(F)F)c1ccccc1: O=C(OCC(F)(F)F)C([O-])c1ccccc1 | 283.0
C=C(C)CC([O])(CCl)OC: C=C(C)CC([O-])(CCl)OC | 293.2
CC(=O)Nc1ccc2ccc([O])nc2c1: CC(=O)Nc1ccc2ccc([O-])nc2c1 | 302.8
C=C(C=CB([O])O)S(C)=O: C=C(C=CB([O-])O)S(C)=O | 331.3